# Computed geometry and vibrations (gas phase, Å, at the energy minimum)

## COC(=O)/C(=N\O)C1CCC1, C7H11NO3

22
COC(=O)/C(=N\O)C1CCC1
H -2.077 -0.112 -2.325
H 1.123 2.195 2.228
C 2.002 1.596 2.008
O 1.642 0.456 1.214
H -3.412 0.101 0.301
H -1.491 -1.997 1.087
C 1.057 0.760 0.054
H 2.432 1.190 2.916
O 0.785 1.875 -0.307
C -0.686 -0.954 -0.754
C -2.730 -0.583 -0.198
C -1.794 -0.005 -1.281
H 2.728 2.204 1.475
C -1.474 -1.038 0.576
H -1.144 -0.267 1.274
N 1.600 -1.100 -1.420
H -3.291 -1.437 -0.573
C 0.723 -0.477 -0.733
O 2.859 -0.494 -1.306
H 3.404 -1.044 -1.873
H -0.712 -1.905 -1.284
H -1.541 1.034 -1.078

Frequencies (harmonic, cm-1): 37, 59, 89, 125, 132, 153, 218, 219, 237, 322, 351, 394, 412, 491, 546, 666, 700, 774, 795, 843, 869, 919, 941, 955, 972, 1000, 1032, 1046, 1137, 1183, 1201, 1209, 1233, 1251, 1259, 1264, 1275, 1285, 1340, 1354, 1416, 1477, 1486, 1494, 1496, 1507, 1520, 1698, 1791, 3060, 3068, 3072, 3077, 3092, 3123, 3131, 3144, 3151, 3186, 3845
Zero-point energy: 113.1 kcal/mol
Entropy at 298.15 K (vibrations below 60 cm^-1 counted as 60): 445.9 J/(mol K)
Rotational constants (GHz): 1.540, 0.848, 0.667

## COC(=O)/C(=N/O)[C@H]1CC[C@H]1C(C)=O, C9H13NO4

27
COC(=O)/C(=N/O)[C@H]1CC[C@H]1C(C)=O
C 1.159 0.767 0.255
C 2.234 0.438 -0.810
C -0.684 0.099 -1.419
O -1.532 0.359 1.261
C -0.706 -0.491 1.506
O -0.425 -1.077 -1.258
H 3.256 0.718 -0.575
H -0.380 2.097 -0.716
H -2.335 -0.283 -2.723
H 2.193 -0.611 -1.087
H 3.346 -1.149 2.367
C -2.379 -1.893 2.284
N 1.545 -0.940 1.991
H -1.601 1.336 -2.913
O -0.986 -1.676 2.034
O 2.872 -0.580 1.756
H 1.351 0.960 -2.825
H 1.822 2.347 -1.822
H -2.596 0.990 -1.505
H -2.765 -1.136 2.961
C -1.881 0.555 -2.205
C 0.747 -0.275 1.244
C 0.202 1.194 -0.882
H -2.934 -1.857 1.350
H 1.461 1.661 0.805
H -2.440 -2.878 2.729
C 1.455 1.323 -1.804

Frequencies (harmonic, cm-1): 35, 49, 60, 116, 131, 153, 158, 162, 167, 192, 235, 252, 276, 304, 336, 387, 418, 463, 497, 553, 576, 633, 668, 752, 785, 794, 805, 890, 926, 937, 970, 980, 995, 1013, 1034, 1063, 1090, 1114, 1184, 1187, 1205, 1209, 1229, 1234, 1247, 1268, 1280, 1335, 1371, 1379, 1406, 1413, 1473, 1484, 1485, 1485, 1497, 1502, 1506, 1683, 1760, 1764, 3040, 3053, 3066, 3068, 3097, 3111, 3112, 3126, 3148, 3161, 3162, 3184, 3836
Zero-point energy: 136.8 kcal/mol
Entropy at 298.15 K (vibrations below 60 cm^-1 counted as 60): 504.2 J/(mol K)
Rotational constants (GHz): 0.838, 0.707, 0.440